Isomers of C16H16O2 (computed, isolated molecules, 298.15 K, machine-learned potential, ±3 kJ/mol):

isomer: ΔH relative to the lowest isomer listed (kJ/mol)
O=C(Cc1ccccc1)[C@@H](O)Cc1ccccc1: 0
C=C(CO/C=C\c1ccco1)c1ccc(C)cc1: 186